# Enthalpies of isomers of C12H24BNO4S, computed (gas phase, 298.15 K, machine-learned potential, ±0.3 kcal/mol)

| isomer | enthalpy above the lowest of these (kcal/mol) |
| --- | --- |
| C=COB(O)[C@H]1CCC[C@@](C(C)C)(S(C)(=O)=O)CN1 | 0.0 |
| C=COB(O)[C@H]1CCC[C@](C(C)C)(S(C)(=O)=O)CN1 | 1.2 |